Conformers (computed, isolated molecules, atoms numbered as in the SMILES, hydrogens last, ±0.004 eV):

**C[S@](=O)[SiH2]CCO**

| conformer | shape | energy above the lowest (eV) |
| --- | --- | --- |
| 1 | C1-S2-Si4-C5 57°; S2-Si4-C5-C6 49°; Si4-C5-C6-O7 -71°; C5-C6-O7-H17 81°; hydrogen bond O7-H···O3 1.77 Å | 0.000 |
| 2 | C1-S2-Si4-C5 170°; S2-Si4-C5-C6 -45°; Si4-C5-C6-O7 -39°; C5-C6-O7-H17 97°; hydrogen bond O7-H···O3 1.80 Å | 0.043 |
| 3 | C1-S2-Si4-C5 57°; S2-Si4-C5-C6 45°; Si4-C5-C6-O7 35°; C5-C6-O7-H17 -96°; hydrogen bond O7-H···O3 1.77 Å | 0.047 |
| 4 | C1-S2-Si4-C5 173°; S2-Si4-C5-C6 -60°; Si4-C5-C6-O7 -175°; C5-C6-O7-H17 -174° | 0.255 |

**C[S@](=O)[SiH2]COC(F)(F)F**

| conformer | shape | energy above the lowest (eV) |
| --- | --- | --- |
| 1 | C1-S2-Si4-C5 71°; S2-Si4-C5-O6 -78°; Si4-C5-O6-C7 -178°; C5-O6-C7-F8 63° | 0.000 |
| 2 | C1-S2-Si4-C5 168°; S2-Si4-C5-O6 72°; Si4-C5-O6-C7 180°; C5-O6-C7-F8 180° | 0.031 |
| 3 | C1-S2-Si4-C5 70°; S2-Si4-C5-O6 -81°; Si4-C5-O6-C7 -102°; C5-O6-C7-F8 -64° | 0.043 |
| 4 | C1-S2-Si4-C5 164°; S2-Si4-C5-O6 -179°; Si4-C5-O6-C7 175°; C5-O6-C7-F8 179° | 0.045 |